Heats of reaction (computed, gas phase, 298.15 K, ±0.6 kcal/mol):

reaction	ΔH (kcal/mol)
CCCC=COC + O → CCCCC(O)OC	-15.2
CCCC=COC + ClCl → COC=CCCCCl + Cl	-29.6
CCCC=COC + Br → CCCC(Br)COC	-14.7
CCCC=COC + Cl → CCCCC(Cl)OC	-16.5
CCCC=COC + ClCl → COC=CCC(C)Cl + Cl	-32.4
CCCC=COC + BrBr → CCCC(Br)C(Br)OC	-30.0
CCCC=COC + Br → CCCCC(Br)OC	-18.2
CCCC=COC + C → CC + CCC=COC	2.8
N#CCO[SiH3] + C → CC#N + CO[SiH3]	-1.4
N#CCO[SiH3] + O → NC(=O)CO[SiH3]	-23.3
N#CCO[SiH3] + ClCl → N#CC(Cl)O[SiH3] + Cl	-26.5
N#CCO[SiH3] + C → C#N + CCO[SiH3]	3.4
C=CCCCN(C)C + O → CC(O)CCCN(C)C	-14.6
C=CCCCN(C)C + BrBr → CN(C)CCCC(Br)CBr	-30.5
C=CCCCN(C)C + Cl → CN(C)CCCCCCl	-14.5
C=CCCCN(C)C + [H][H] → CCCCCN(C)C	-29.6
C=CCCCN(C)C + ClCl → C=CCC(Cl)CN(C)C + Cl	-31.2
C=CCCCN(C)C + C → C=CCCC + CN(C)C	4.0
C=CCCCN(C)C + Br → CC(Br)CCCN(C)C	-20.0
C=CCCCN(C)C + C → C=CCC + CCN(C)C	3.3
CC(=O)C1CCC(=O)N1 + CN → CN=C(C)C1CCC(=O)N1 + O	-1.7
CC(=O)C1CCC(=O)N1 + NO → CC(=NO)C1CCC(=O)N1 + O	-11.9
CC(=O)C1CCC(=O)N1 + [H][H] → CC(O)C1CCC(=O)N1	-16.5
CC(=O)C1CCC(=O)N1 + C → CC1CCC(=O)N1 + CC=O	7.2
CC(=O)C1CCC(=O)N1 + ClCl → CC(=O)C1CC(Cl)C(=O)N1 + Cl	-27.2
CC(=O)C1CCC(=O)N1 + C#N → CC(O)(C#N)C1CCC(=O)N1	-12.9
CC(=O)C1CCC(=O)N1 + O → CC(O)(O)C1CCC(=O)N1	-9.3
CC(=O)C1CCC(=O)N1 + ClCl → CC(=O)C1(Cl)CCC(=O)N1 + Cl	-32.7
CC#CCC(N)C(F)F + [H][H] → CC=CCC(N)C(F)F	-38.7
CC#CCC(N)C(F)F + ClCl → CC#CCC(N)C(F)(F)Cl + Cl	-28.9
CC#CCC(N)C(F)F + C → C#CC + CCC(N)C(F)F	6.7
CC#CCC(N)C(F)F + ClCl → CC#CC(Cl)C(N)C(F)F + Cl	-25.3
CC#CCC(N)C(F)F + C → CC#CCC(C)N + FCF	9.0
CCC(=O)C=CCBr + BrBr → CCC(=O)C(Br)C(Br)CBr	-24.7
CCC(=O)C=CCBr + C → C=CCBr + CCC(C)=O	4.9
CCC(=O)C=CCBr + Cl → CCC(=O)C=CCCl + Br	2.4
CCC(=O)C=CCBr + [H][H] → CCC(=O)CCCBr	-29.8
CCC(=O)C=CCBr + NO → CCC(C=CCBr)=NO + O	-12.1
CCC(=O)C=CCBr + C#N → CCC(O)(C#N)C=CCBr	-9.2
CCC(=O)C=CCBr + C=CC=C → CCC(=O)C1CC=CCC1CBr	-40.5
CCC(=O)C=CCBr + O → CCC(=O)CC(O)CBr	-12.6